## Computed bond strengths (isolated molecules, 298.15 K, some bonds left out, machine-learned potential, ±0.5 kcal/mol)

### Cc1nnsc1[N+](=O)[O-]

| bond | radicals formed | bond dissociation enthalpy (kcal/mol) |
| --- | --- | --- |
| C-C | [CH3] (methyl radical) + O=[N+]([O-])c1[c]nns1 | 112.7 |
| C-H | [CH2]c1nnsc1[N+](=O)[O-] + [H] (hydrogen atom) | 90.6 |
| C-N | Cc1[c]snn1 + O=[N+][O-] | 69.6 |

### Cc1noc(F)n1

| bond | radicals formed | bond dissociation enthalpy (kcal/mol) |
| --- | --- | --- |
| C-C | [CH3] (methyl radical) + Fc1n[c]no1 | 114.6 |
| C-F | Cc1n[c]on1 + [F] (fluorine atom) | 130.8 |
| C-H | [CH2]c1noc(F)n1 + [H] (hydrogen atom) | 94.4 |

### Cc1nocc1B(O)O

| bond | radicals formed | bond dissociation enthalpy (kcal/mol) |
| --- | --- | --- |
| C-C | [CH3] (methyl radical) + OB(O)c1[c]noc1 | 110.2 |
| B-O | Cc1nocc1[B]O + [OH] (hydroxyl radical) | 146.1 |
| C-H | [CH2]c1nocc1B(O)O + [H] (hydrogen atom) | 93.4 |
| C-H | Cc1no[c]c1B(O)O + [H] (hydrogen atom) | 117.7 |
| O-H | Cc1nocc1B([O])O + [H] (hydrogen atom) | 114.0 |

### Cc1nonc1Cl

| bond | radicals formed | bond dissociation enthalpy (kcal/mol) |
| --- | --- | --- |
| C-C | [CH3] (methyl radical) + Clc1[c]non1 | 115.2 |
| C-Cl | Cc1[c]non1 + [Cl] (chlorine atom) | 99.3 |
| C-H | [CH2]c1nonc1Cl + [H] (hydrogen atom) | 93.6 |